# Conformers, computed (gas phase, atoms numbered as in the SMILES, hydrogens last, ±0.4 kJ/mol)

## NC(=O)[C@H](Cc1ccco1)C(=O)O

conformer: shape | energy above the lowest (kJ/mol)
1: H14-N1-C2-O3 -8°; N1-C2-C4-C5 -91°; C2-C4-C5-C6 58°; C4-C5-C6-C7 -122°; C2-C4-C11-O12 -158°; hydrogen bond O13-H···O3 1.70 Å | 0.00
2: H14-N1-C2-O3 4°; N1-C2-C4-C5 123°; C2-C4-C5-C6 -67°; C4-C5-C6-C7 95°; C2-C4-C11-O12 13°; hydrogen bond N1-H···O12 1.94 Å | 3.72
3: H14-N1-C2-O3 169°; N1-C2-C4-C5 -18°; C2-C4-C5-C6 82°; C4-C5-C6-C7 92°; C2-C4-C11-O12 154°; hydrogen bond O13-H···O3 1.64 Å | 4.43
4: H14-N1-C2-O3 173°; N1-C2-C4-C5 179°; C2-C4-C5-C6 169°; C4-C5-C6-C7 118°; C2-C4-C11-O12 -76°; hydrogen bond N1-H···O12 2.22 Å | 7.77

## NC(=O)C[C@H](C(=O)O)C(F)F

1: H12-N1-C2-O3 -179°; N1-C2-C4-C5 -146°; C2-C4-C5-C6 -84°; C4-C5-C6-O7 -128°; C5-C6-O8-H17 2°; hydrogen bond O8-H···O3 1.68 Å | 0.00
2: H12-N1-C2-O3 2°; N1-C2-C4-C5 -164°; C2-C4-C5-C6 -83°; C4-C5-C6-O7 -106°; C5-C6-O8-H17 -6°; hydrogen bond O8-H···O3 1.75 Å | 4.56
3: H12-N1-C2-O3 174°; N1-C2-C4-C5 177°; C2-C4-C5-C6 59°; C4-C5-C6-O7 -142°; C5-C6-O8-H17 180° | 9.02
4: H12-N1-C2-O3 10°; N1-C2-C4-C5 148°; C2-C4-C5-C6 -66°; C4-C5-C6-O7 -15°; C5-C6-O8-H17 180° | 11.04
5: H12-N1-C2-O3 -179°; N1-C2-C4-C5 -169°; C2-C4-C5-C6 -171°; C4-C5-C6-O7 -23°; C5-C6-O8-H17 178° | 11.86

18
NC(=O)C[C@H](C(=O)O)C(F)F conformer 1, 0.00 kJ/mol
N -1.109 2.185 1.452
C -1.047 0.922 0.998
O -2.024 0.180 1.029
C 0.295 0.470 0.472
C 0.179 -0.516 -0.699
C -0.011 -1.976 -0.285
O 0.698 -2.852 -0.707
O -1.013 -2.219 0.550
C 1.404 -0.406 -1.583
F 2.532 -0.449 -0.832
F 1.396 0.813 -2.199
H -0.320 2.800 1.409
H -1.969 2.511 1.854
H 0.875 1.335 0.152
H 0.839 0.011 1.299
H -0.679 -0.241 -1.317
H -1.507 -1.388 0.745
H 1.461 -1.182 -2.339

18
NC(=O)C[C@H](C(=O)O)C(F)F conformer 2, 4.56 kJ/mol
N 1.088 -1.350 -2.306
C 0.408 -0.424 -1.605
O -0.260 0.440 -2.159
C 0.533 -0.528 -0.098
C -0.553 0.269 0.633
C -0.175 1.746 0.746
O 0.183 2.236 1.784
O -0.238 2.445 -0.383
C -0.800 -0.274 2.025
F -1.938 0.266 2.515
F -0.999 -1.623 1.962
H 1.062 -1.308 -3.309
H 1.607 -2.078 -1.856
H 0.465 -1.577 0.185
H 1.529 -0.179 0.186
H -1.492 0.176 0.084
H -0.427 1.839 -1.130
H 0.007 -0.075 2.725

18
NC(=O)C[C@H](C(=O)O)C(F)F conformer 3, 9.02 kJ/mol
N -1.452 -1.996 -1.250
C -0.493 -1.186 -0.740
O 0.695 -1.391 -0.904
C -1.000 0.015 0.031
C 0.145 0.824 0.630
C 1.118 1.333 -0.411
O 2.307 1.397 -0.275
O 0.476 1.773 -1.513
C 0.920 0.078 1.706
F 1.487 0.972 2.550
F 0.054 -0.667 2.452
H -2.421 -1.864 -1.036
H -1.164 -2.830 -1.729
H -1.576 0.646 -0.646
H -1.667 -0.316 0.825
H -0.282 1.706 1.114
H 1.163 2.084 -2.116
H 1.690 -0.577 1.312

18
NC(=O)C[C@H](C(=O)O)C(F)F conformer 4, 11.04 kJ/mol
N 0.978 -0.414 2.695
C 0.606 0.417 1.688
O 0.091 1.501 1.882
C 0.949 -0.061 0.289
C -0.100 0.420 -0.699
C -1.426 -0.252 -0.400
O -1.549 -1.215 0.311
O -2.453 0.356 -1.006
C 0.355 0.154 -2.120
F -0.491 0.696 -3.023
F 0.393 -1.185 -2.358
H 0.677 -0.165 3.621
H 1.146 -1.383 2.503
H 1.921 0.367 0.034
H 1.034 -1.145 0.251
H -0.237 1.497 -0.595
H -3.247 -0.140 -0.767
H 1.352 0.553 -2.305

## NC(=O)C[C@H](C(=O)O)[C@H]1CO1

1: H12-N1-C2-O3 -7°; N1-C2-C4-C5 -90°; C2-C4-C5-C6 75°; C4-C5-C6-O7 14°; C5-C6-O8-H17 12°; hydrogen bond N1-H···O7 2.15 Å; hydrogen bond O8-H···O11 1.75 Å | 0.00
2: H12-N1-C2-O3 -176°; N1-C2-C4-C5 -153°; C2-C4-C5-C6 -84°; C4-C5-C6-O7 -119°; C5-C6-O8-H17 -2°; hydrogen bond O8-H···O3 1.70 Å | 0.64
3: H12-N1-C2-O3 169°; N1-C2-C4-C5 173°; C2-C4-C5-C6 -65°; C4-C5-C6-O7 -27°; C5-C6-O8-H17 179° | 5.35
4: H12-N1-C2-O3 -7°; N1-C2-C4-C5 -179°; C2-C4-C5-C6 59°; C4-C5-C6-O7 34°; C5-C6-O8-H17 -179° | 6.48

## NC(=O)C[C@H](C(=O)O)[C@@H]1CO1

1: H12-N1-C2-O3 0°; N1-C2-C4-C5 -148°; C2-C4-C5-C6 -86°; C4-C5-C6-O7 -121°; C5-C6-O8-H17 -1°; hydrogen bond O8-H···O3 1.70 Å | 0.00
2: H12-N1-C2-O3 -164°; N1-C2-C4-C5 -90°; C2-C4-C5-C6 75°; C4-C5-C6-O7 8°; C5-C6-O8-H17 6°; hydrogen bond N1-H···O7 2.12 Å; hydrogen bond O8-H···O11 1.86 Å | 0.63
3: H12-N1-C2-O3 8°; N1-C2-C4-C5 -163°; C2-C4-C5-C6 -163°; C4-C5-C6-O7 7°; C5-C6-O8-H17 6°; hydrogen bond O8-H···O11 1.89 Å | 3.89
4: H12-N1-C2-O3 164°; N1-C2-C4-C5 156°; C2-C4-C5-C6 -70°; C4-C5-C6-O7 -11°; C5-C6-O8-H17 180° | 5.49
5: H12-N1-C2-O3 157°; N1-C2-C4-C5 115°; C2-C4-C5-C6 -73°; C4-C5-C6-O7 -9°; C5-C6-O8-H17 179° | 6.58

## NC(=O)C[C@H](CF)C(=O)O

1: H11-N1-C2-O3 177°; N1-C2-C4-C5 150°; C2-C4-C5-C6 -154°; C4-C5-C6-F7 60°; C4-C5-C8-O9 119°; hydrogen bond O10-H···O3 1.69 Å | 0.00
2: H11-N1-C2-O3 -160°; N1-C2-C4-C5 -142°; C2-C4-C5-C6 -168°; C4-C5-C6-F7 -61°; C4-C5-C8-O9 1° | 4.13
3: H11-N1-C2-O3 -4°; N1-C2-C4-C5 165°; C2-C4-C5-C6 -71°; C4-C5-C6-F7 -63°; C4-C5-C8-O9 -6° | 4.73
4: H11-N1-C2-O3 -8°; N1-C2-C4-C5 -176°; C2-C4-C5-C6 -175°; C4-C5-C6-F7 61°; C4-C5-C8-O9 28° | 7.83
5: H11-N1-C2-O3 -164°; N1-C2-C4-C5 -154°; C2-C4-C5-C6 -172°; C4-C5-C6-F7 61°; C4-C5-C8-O9 12° | 7.90

18
NC(=O)C[C@H](CF)C(=O)O conformer 1, 0.00 kJ/mol
N -2.358 -1.600 0.243
C -1.037 -1.343 0.225
O -0.223 -2.149 0.663
C -0.627 -0.020 -0.380
C 0.661 0.551 0.231
C 0.683 2.061 0.101
F -0.423 2.582 0.767
C 1.924 -0.008 -0.416
O 2.719 0.706 -0.973
O 2.097 -1.322 -0.333
H -3.029 -0.926 -0.068
H -2.671 -2.480 0.611
H -1.429 0.704 -0.244
H -0.504 -0.172 -1.456
H 0.684 0.296 1.293
H 0.626 2.373 -0.940
H 1.578 2.480 0.550
H 1.329 -1.733 0.125

18
NC(=O)C[C@H](CF)C(=O)O conformer 2, 4.13 kJ/mol
N 2.450 -1.295 0.808
C 1.134 -1.400 0.487
O 0.397 -2.228 0.988
C 0.649 -0.471 -0.609
C -0.753 0.026 -0.301
C -1.404 0.708 -1.485
F -0.654 1.819 -1.851
C -0.722 0.942 0.901
O 0.268 1.243 1.514
O -1.949 1.388 1.227
H 2.930 -0.437 0.612
H 2.755 -1.821 1.608
H 0.628 -1.053 -1.532
H 1.328 0.366 -0.755
H -1.377 -0.830 -0.029
H -1.434 0.035 -2.340
H -2.407 1.051 -1.244
H -1.838 1.957 1.999

18
NC(=O)C[C@H](CF)C(=O)O conformer 3, 4.73 kJ/mol
N -0.129 3.006 -0.193
C -0.501 1.743 -0.517
O -1.565 1.496 -1.054
C 0.518 0.675 -0.177
C -0.093 -0.714 -0.233
C -1.051 -0.965 0.915
F -0.350 -0.902 2.116
C 0.988 -1.768 -0.282
O 2.168 -1.557 -0.374
O 0.475 -3.013 -0.237
H -0.729 3.765 -0.458
H 0.761 3.202 0.221
H 1.339 0.746 -0.891
H 0.946 0.859 0.809
H -0.680 -0.808 -1.149
H -1.502 -1.951 0.848
H -1.821 -0.197 0.934
H 1.225 -3.618 -0.280

18
NC(=O)C[C@H](CF)C(=O)O conformer 4, 7.83 kJ/mol
N 1.718 -0.141 -2.433
C 0.891 0.405 -1.504
O 0.273 1.433 -1.703
C 0.825 -0.341 -0.186
C -0.198 0.289 0.738
C -0.201 -0.375 2.106
F 1.043 -0.211 2.694
C -1.585 0.152 0.154
O -1.936 -0.728 -0.587
O -2.418 1.100 0.615
H 1.723 0.266 -3.350
H 2.096 -1.060 -2.312
H 1.808 -0.322 0.285
H 0.563 -1.383 -0.377
H 0.008 1.350 0.865
H -0.942 0.081 2.759
H -0.390 -1.445 2.022
H -3.279 0.930 0.213

## N[C@H](CC1CCC1)C(=O)O

1: H11-N1-C2-C3 71°; N1-C2-C3-C4 64°; C2-C3-C4-C5 66°; N1-C2-C8-O9 19°; C2-C8-O10-H23 -178° | 0.00
2: H11-N1-C2-C3 -25°; N1-C2-C3-C4 71°; C2-C3-C4-C5 170°; N1-C2-C8-O9 -168°; C2-C8-O10-H23 -3°; hydrogen bond O10-H···N1 1.91 Å | 1.05
3: H11-N1-C2-C3 -173°; N1-C2-C3-C4 -62°; C2-C3-C4-C5 -178°; N1-C2-C8-O9 9°; C2-C8-O10-H23 -180° | 1.45
4: H11-N1-C2-C3 -175°; N1-C2-C3-C4 177°; C2-C3-C4-C5 -169°; N1-C2-C8-O9 41°; C2-C8-O10-H23 -178° | 2.50
5: H11-N1-C2-C3 67°; N1-C2-C3-C4 63°; C2-C3-C4-C5 178°; N1-C2-C8-O9 20°; C2-C8-O10-H23 -178° | 3.73